Distorted molecules, calculated positions (Å), relaxed positions (Å), forces (eV/Å, ±0.009) and work on the way back, half of force times distance (eV). Atoms in the order of the SMILES, hydrogens last

O=C1N[C@H](C2CC2)[C@H]1[C@H]1CO1:

atom x y z x0 y0 z0 Fx Fy Fz work
O1 -3.037 -1.268 0.719 -3.007 -1.263 0.684 3.046 1.418 -0.322 0.055
C2 -1.915 -0.709 0.659 -1.936 -0.718 0.654 -3.196 -1.692 -0.010 0.041
N3 -1.280 0.110 1.509 -1.278 0.100 1.527 0.507 1.158 1.915 0.012
C4 -0.037 0.262 0.744 -0.065 0.250 0.712 -0.977 0.310 -1.313 0.033
C5 0.275 1.675 0.270 0.260 1.643 0.283 -0.548 -1.325 1.233 0.033
C6 1.234 2.465 1.104 1.223 2.454 1.104 0.700 -0.249 1.239 -0.002
C7 1.630 1.922 -0.229 1.639 1.918 -0.238 1.024 -0.198 -0.522 0.007
C8 -0.733 -0.665 -0.328 -0.754 -0.667 -0.337 -0.585 0.748 -0.719 0.009
C9 -0.096 -1.977 -0.591 -0.104 -1.981 -0.615 -0.817 0.588 -2.409 0.031
C10 -0.326 -2.663 -1.899 -0.320 -2.682 -1.876 0.582 -1.416 1.536 0.033
O11 0.881 -1.979 -1.617 0.903 -1.978 -1.630 0.653 0.318 -0.367 0.010
H12 -1.521 0.483 2.445 -1.546 0.470 2.424 0.042 -0.536 -1.095 0.014
H13 0.814 -0.241 1.189 0.810 -0.217 1.170 0.276 0.156 0.208 -0.001
H14 -0.546 2.211 -0.163 -0.561 2.175 -0.182 -0.291 0.037 -0.178 0.003
H15 1.686 2.012 2.023 1.646 1.987 1.982 -0.590 0.342 -1.055 0.029
H16 1.079 3.522 1.183 1.045 3.515 1.193 -0.056 0.286 0.002 0.000
H17 1.727 2.616 -1.042 1.740 2.616 -1.054 0.149 0.111 -0.141 0.002
H18 2.317 1.078 -0.259 2.334 1.092 -0.258 -0.180 0.256 -0.016 0.000
H19 -1.027 -0.126 -1.284 -0.993 -0.151 -1.266 0.552 -0.652 1.085 0.027
H20 0.164 -2.553 0.232 0.154 -2.573 0.258 0.348 -1.047 1.484 0.028
H21 -0.205 -3.775 -1.908 -0.228 -3.759 -1.911 -0.297 1.120 -0.157 0.013
H22 -0.968 -2.222 -2.625 -0.963 -2.231 -2.621 -0.340 0.267 -0.399 -0.003

Sum of the work: 0.375 eV. Energy above the relaxed shape: 0.382 eV

N[C@H](O)C(=O)NCc1ccccc1:

atom x y z x0 y0 z0 Fx Fy Fz work
N1 -0.816 -0.326 3.104 -0.750 -0.448 3.108 3.904 -2.360 -2.700 0.267
C2 -0.934 -1.829 2.492 -0.956 -1.728 2.485 -3.595 6.593 -1.219 0.377
O3 -0.043 -2.675 2.817 -0.045 -2.708 2.908 2.112 0.035 6.085 0.274
C4 -0.857 -1.507 1.005 -0.860 -1.607 0.960 1.950 -8.544 -0.985 0.446
O5 -0.422 -2.570 0.325 -0.381 -2.525 0.306 -1.142 3.690 1.564 0.045
N6 -1.300 -0.457 0.474 -1.362 -0.475 0.446 -1.047 0.299 -4.540 0.093
C7 -1.335 -0.290 -1.075 -1.321 -0.187 -0.978 -0.041 8.277 5.948 0.714
C8 0.008 0.591 -1.307 -0.106 0.612 -1.375 -9.241 -3.358 0.414 0.477
C9 -0.319 1.759 -1.657 -0.222 1.948 -1.748 3.123 9.900 -2.897 1.219
C10 1.108 2.767 -2.120 0.908 2.686 -2.093 -13.854 0.601 1.265 1.378
C11 2.097 2.102 -1.990 2.161 2.089 -2.067 12.724 -1.122 -1.255 0.463
C12 2.190 0.750 -1.692 2.283 0.753 -1.695 5.196 -1.944 0.467 0.238
C13 1.152 -0.022 -1.376 1.157 0.017 -1.352 4.115 1.637 -0.765 0.033
H14 0.296 -0.229 3.026 0.228 -0.195 3.039 -3.017 0.174 0.640 0.110
H15 -1.026 -0.444 4.049 -0.973 -0.504 4.092 -0.135 0.001 2.026 0.040
H16 -1.973 -2.038 2.796 -1.978 -2.041 2.721 0.193 -0.413 -0.328 0.012
H17 0.191 -3.253 2.180 0.186 -3.203 2.107 0.919 -2.558 -3.927 0.077
H18 -1.448 0.287 1.070 -1.564 0.256 1.109 -0.617 2.043 1.206 0.028
H19 -2.315 0.374 -1.236 -2.229 0.352 -1.247 2.317 -1.651 -0.063 0.118
H20 -1.274 -1.101 -1.587 -1.325 -1.148 -1.489 -0.046 -5.550 -2.605 0.004
H21 -1.190 2.443 -1.686 -1.199 2.415 -1.773 0.234 -1.493 0.184 0.012
H22 0.765 3.695 -2.390 0.806 3.723 -2.383 0.201 2.115 -0.602 0.032
H23 3.167 2.810 -2.323 3.039 2.659 -2.336 -2.539 -2.590 1.127 0.351
H24 3.282 0.315 -1.640 3.257 0.284 -1.677 -2.355 0.768 -0.229 0.022
H25 1.223 -0.941 -1.040 1.244 -1.023 -1.066 0.645 -4.552 1.190 0.178

Sum of the work: 7.008 eV. Energy above the relaxed shape: 7.705 eV